**Bond dissociation enthalpies, computed (gas phase, 298.15 K, ±0.5 kcal/mol)**

N#CC(N)(CO)CCF

bond	radicals formed	bond dissociation enthalpy (kcal/mol)
C-C	N#C[C](N)CCF + [CH2]O	71.9
C-C	N#C[C](N)CO + [CH2]CF	75.9
C-N	N#C[C](CO)CCF + [NH2]	81.0
C-C	[CH2]C(N)(C#N)CO + [CH2]F	94.3
C-O	[CH2]C(N)(C#N)CCF + [OH]	97.7
C-H	N#CC(N)([CH]O)CCF + [H]	98.2
C-H	N#CC(N)(CO)C[CH]F + [H]	100.4
C-H	N#CC(N)([CH]CF)CO + [H]	101.9
N-H	N#CC([NH])(CO)CCF + [H]	103.8
O-H	N#CC(N)(C[O])CCF + [H]	108.9
C-C	[C]#N + N[C](CO)CCF	111.9
C-F	[CH2]CC(N)(C#N)CO + [F]	112.5

COC(=O)c1cccc(C(=O)CS)c1

bond	radicals formed	bond dissociation enthalpy (kcal/mol)
C-S	[CH2]C(=O)c1cccc(C(=O)OC)c1 + [SH]	67.8
C-C	COC(=O)c1cccc([C]=O)c1 + [CH2]S	77.3
C-H	COC(=O)c1cccc(C(=O)[CH]S)c1 + [H]	80.8
S-H	COC(=O)c1cccc(C(=O)C[S])c1 + [H]	87.4
C-O	[CH3] + [O]C(=O)c1cccc(C(=O)CS)c1	88.3
C-C	COC(=O)c1c[c]ccc1 + O=[C]CS	98.1
C-H	[CH2]OC(=O)c1cccc(C(=O)CS)c1 + [H]	99.4
C-O	C[O] + O=[C]c1cccc(C(=O)CS)c1	101.1
C-C	CO[C]=O + O=C(CS)c1c[c]ccc1	107.8
C-H	COC(=O)c1cc[c]c(C(=O)CS)c1 + [H]	112.4
C-H	COC(=O)c1[c]c(C(=O)CS)ccc1 + [H]	112.4
C-H	COC(=O)c1c[c]cc(C(=O)CS)c1 + [H]	113.1
C-H	COC(=O)c1[c]ccc(C(=O)CS)c1 + [H]	113.9

C=CC=C(C(=O)C=O)c1cccs1

bond	radicals formed	bond dissociation enthalpy (kcal/mol)
C-C	C=CC=C([C]=O)c1cccs1 + [CH]=O	68.9
C-C	C=CC=[C]c1cccs1 + O=[C]C=O	83.9
C-H	C=CC=C(C(=O)[C]=O)c1cccs1 + [H]	84.1
C-H	C=[C]C=C(C(=O)C=O)c1cccs1 + [H]	91.2
C-H	C=C[C]=C(C(=O)C=O)c1cccs1 + [H]	101.1
C-H	[CH]=CC=C(C(=O)C=O)c1cccs1 + [H]	112.1
C-H	C=CC=C(C(=O)C=O)c1[c]ccs1 + [H]	113.9
C-H	C=CC=C(C(=O)C=O)c1c[c]cs1 + [H]	115.7
C-C	[CH]=C + [CH]=C(C(=O)C=O)c1cccs1	115.8
C-H	C=CC=C(C(=O)C=O)c1cc[c]s1 + [H]	116.9
C-C	C=CC=[C]C(=O)C=O + [c]1cccs1	119.1

O=Cc1cocc1C1CC1

bond	radicals formed	bond dissociation enthalpy (kcal/mol)
C-H	O=[C]c1cocc1C1CC1 + [H]	90.0
C-H	O=Cc1cocc1[C]1CC1 + [H]	99.4
C-C	[CH]=O + [c]1cocc1C1CC1	105.6
C-H	O=Cc1cocc1C1[CH]C1 + [H]	108.7
C-H	O=Cc1[c]occ1C1CC1 + [H]	119.2
C-H	O=Cc1co[c]c1C1CC1 + [H]	120.2
C-C	O=Cc1[c]coc1 + [CH]1CC1	121.1

CC(C)C(N)C(=O)NCN

bond	radicals formed	bond dissociation enthalpy (kcal/mol)
C-C	C[CH]C + N[CH]C(=O)NCN	76.0
C-N	[CH2]NC(=O)C(N)C(C)C + [NH2]	82.3
C-N	CC(C)[CH]C(=O)NCN + [NH2]	82.8
C-C	CC(C)[CH]N + NCN[C]=O	83.2
C-H	CC(C)[C](N)C(=O)NCN + [H]	86.3
C-C	[CH3] + C[CH]C(N)C(=O)NCN	88.9
C-H	CC(C)C(N)C(=O)N[CH]N + [H]	93.3
C-N	CC(C)C(N)C([NH])=O + [CH2]N	94.3
C-H	C[C](C)C(N)C(=O)NCN + [H]	96.4
C-N	CC(C)C(N)[C]=O + [NH]CN	98.4
N-H	CC(C)C([NH])C(=O)NCN + [H]	100.2
C-H	[CH2]C(C)C(N)C(=O)NCN + [H]	101.0
N-H	CC(C)C(N)C(=O)NC[NH] + [H]	102.8
N-H	CC(C)C(N)C(=O)[N]CN + [H]	111.3

CS(=O)(=O)OCCC(=O)O

bond	radicals formed	bond dissociation enthalpy (kcal/mol)
C-S	[CH3] + O=C(O)CCO[S](=O)=O	79.8
O-S	C[S](=O)=O + [O]CCC(=O)O	82.7
C-C	[CH2]OS(C)(=O)=O + [CH2]C(=O)O	87.8
C-O	CS([O])(=O)=O + [CH2]CC(=O)O	88.8
C-C	[CH2]COS(C)(=O)=O + O=[C]O	94.7
C-H	CS(=O)(=O)OC[CH]C(=O)O + [H]	97.9
C-H	CS(=O)(=O)O[CH]CC(=O)O + [H]	99.1
C-H	[CH2]S(=O)(=O)OCCC(=O)O + [H]	104.4
C-O	CS(=O)(=O)OCC[C]=O + [OH]	110.9
O-H	CS(=O)(=O)OCCC([O])=O + [H]	111.4

NCNc1cccc(S)c1

bond	radicals formed	bond dissociation enthalpy (kcal/mol)
C-N	[CH2]N + [NH]c1cccc(S)c1	69.7
S-H	NCNc1cccc([S])c1 + [H]	80.2
C-N	[NH2] + [CH2]Nc1cccc(S)c1	80.2
C-S	NCNc1c[c]ccc1 + [SH]	87.8
N-H	NC[N]c1cccc(S)c1 + [H]	89.2
C-H	N[CH]Nc1cccc(S)c1 + [H]	90.5
C-N	[NH]CN + Sc1c[c]ccc1	100.6
N-H	[NH]CNc1cccc(S)c1 + [H]	101.6
C-H	NCNc1[c]c(S)ccc1 + [H]	112.2
C-H	NCNc1c[c]cc(S)c1 + [H]	112.3
C-H	NCNc1[c]ccc(S)c1 + [H]	112.8
C-H	NCNc1cc[c]c(S)c1 + [H]	114.0